# Computed conformers (gas phase, atoms numbered as in the SMILES, hydrogens last, ±0.4 kJ/mol)

## CCCOC(=O)[C@H](O)SC

conformer	shape	ΔE (kJ/mol)
1	C1-C2-C3-O4 -64°; C2-C3-O4-C5 167°; C3-O4-C5-O6 3°; O4-C5-C7-O8 -161°; C5-C7-O8-H19 -19°; hydrogen bond O8-H···O6 2.07 Å	0.0
2	C1-C2-C3-O4 -178°; C2-C3-O4-C5 -85°; C3-O4-C5-O6 2°; O4-C5-C7-O8 -158°; C5-C7-O8-H19 -20°; hydrogen bond O8-H···O6 2.08 Å	1.8
3	C1-C2-C3-O4 -61°; C2-C3-O4-C5 -85°; C3-O4-C5-O6 2°; O4-C5-C7-O8 -158°; C5-C7-O8-H19 -20°; hydrogen bond O8-H···O6 2.09 Å	2.0
4	C1-C2-C3-O4 -64°; C2-C3-O4-C5 173°; C3-O4-C5-O6 2°; O4-C5-C7-O8 -165°; C5-C7-O8-H19 -27°; hydrogen bond O8-H···O6 2.13 Å	2.2
5	C1-C2-C3-O4 -177°; C2-C3-O4-C5 -83°; C3-O4-C5-O6 0°; O4-C5-C7-O8 -162°; C5-C7-O8-H19 -29°; hydrogen bond O8-H···O6 2.14 Å	3.9

## CCOC(=O)[C@H](C)O

conformer	shape	ΔE (kJ/mol)
1	C1-C2-O3-C4 -179°; C2-O3-C4-O5 0°; O3-C4-C6-C7 -63°; C4-C6-O8-H18 2°; hydrogen bond O8-H···O5 2.05 Å	0.0
2	C1-C2-O3-C4 -84°; C2-O3-C4-O5 -2°; O3-C4-C6-C7 -65°; C4-C6-O8-H18 5°; hydrogen bond O8-H···O5 2.05 Å	0.2
3	C1-C2-O3-C4 83°; C2-O3-C4-O5 1°; O3-C4-C6-C7 -60°; C4-C6-O8-H18 0°; hydrogen bond O8-H···O5 2.04 Å	0.5
4	C1-C2-O3-C4 -180°; C2-O3-C4-O5 1°; O3-C4-C6-C7 151°; C4-C6-O8-H18 -38°	9.5

## CCOC(=O)[C@H](O)C(=O)OC

conformer	shape	ΔE (kJ/mol)
1	C1-C2-O3-C4 -180°; C2-O3-C4-O5 1°; O3-C4-C6-O7 -175°; C4-C6-O7-H18 -17°; C4-C6-C8-O9 71°; hydrogen bond O7-H···O5 2.09 Å	0.0
2	C1-C2-O3-C4 178°; C2-O3-C4-O5 2°; O3-C4-C6-O7 60°; C4-C6-O7-H18 -110°; C4-C6-C8-O9 120°; hydrogen bond O7-H···O9 2.07 Å	0.2
3	C1-C2-O3-C4 82°; C2-O3-C4-O5 4°; O3-C4-C6-O7 -157°; C4-C6-O7-H18 -47°; C4-C6-C8-O9 89°	0.9
4	C1-C2-O3-C4 -178°; C2-O3-C4-O5 0°; O3-C4-C6-O7 -110°; C4-C6-O7-H18 -102°; C4-C6-C8-O9 115°; hydrogen bond O7-H···O9 2.10 Å	1.0
5	C1-C2-O3-C4 -83°; C2-O3-C4-O5 1°; O3-C4-C6-O7 -155°; C4-C6-O7-H18 -56°; C4-C6-C8-O9 92°	1.6

## CCOC(=O)[C@H](O)C(C)C

conformer	shape	ΔE (kJ/mol)
1	C1-C2-O3-C4 177°; C2-O3-C4-O5 0°; O3-C4-C6-O7 -178°; C4-C6-O7-H17 -1°; C4-C6-C8-C9 -179°; hydrogen bond O7-H···O5 2.03 Å	0.0
2	C1-C2-O3-C4 -83°; C2-O3-C4-O5 0°; O3-C4-C6-O7 -177°; C4-C6-O7-H17 -2°; C4-C6-C8-C9 -179°; hydrogen bond O7-H···O5 2.03 Å	0.5
3	C1-C2-O3-C4 83°; C2-O3-C4-O5 2°; O3-C4-C6-O7 -169°; C4-C6-O7-H17 -7°; C4-C6-C8-C9 50°; hydrogen bond O7-H···O5 2.03 Å	4.2
4	C1-C2-O3-C4 -82°; C2-O3-C4-O5 0°; O3-C4-C6-O7 -170°; C4-C6-O7-H17 -7°; C4-C6-C8-C9 -78°; hydrogen bond O7-H···O5 2.03 Å	5.0
5	C1-C2-O3-C4 177°; C2-O3-C4-O5 2°; O3-C4-C6-O7 -151°; C4-C6-O7-H17 -27°; C4-C6-C8-C9 -59°; hydrogen bond O7-H···O5 2.13 Å	6.2

## CCOC(=O)[C@H](O)C=O

conformer	shape	ΔE (kJ/mol)
1	C1-C2-O3-C4 -179°; C2-O3-C4-O5 1°; O3-C4-C6-O7 -175°; C4-C6-O7-H16 -3°; C4-C6-C8-O9 -90°; hydrogen bond O7-H···O5 2.03 Å	0.0
2	C1-C2-O3-C4 82°; C2-O3-C4-O5 3°; O3-C4-C6-O7 -172°; C4-C6-O7-H16 -5°; C4-C6-C8-O9 -88°; hydrogen bond O7-H···O5 2.04 Å	0.3
3	C1-C2-O3-C4 -83°; C2-O3-C4-O5 0°; O3-C4-C6-O7 -175°; C4-C6-O7-H16 -4°; C4-C6-C8-O9 -91°; hydrogen bond O7-H···O5 2.03 Å	0.8
4	C1-C2-O3-C4 178°; C2-O3-C4-O5 0°; O3-C4-C6-O7 -167°; C4-C6-O7-H16 -109°; C4-C6-C8-O9 119°; hydrogen bond O7-H···O9 2.07 Å	2.2
5	C1-C2-O3-C4 -83°; C2-O3-C4-O5 0°; O3-C4-C6-O7 -166°; C4-C6-O7-H16 -108°; C4-C6-C8-O9 118°; hydrogen bond O7-H···O9 2.08 Å	2.2